Calculated molecules in contact (isolated molecules, best geometry found, against the relaxed molecules far apart, machine-learned potential, ±0.4 kJ/mol):

pair: binding energy (kJ/mol); closest contact
- CC(C)C1CC1 with c1ccsc1 (thiophene): 11.8; H···C 2.85 Å
- Cl[C@@H]1C=COC1 with Clc1ccccc1 (chlorobenzene): 20.0; H···C 2.80 Å